Computed proton affinities of OCc1cc(C(F)(F)F)no1 (gas phase, 298.15 K, machine-learned potential, ±2 kJ/mol)

| ion formed | atom | proton affinity (kJ/mol) |
| --- | --- | --- |
| OCc1cc(C(F)(F)F)[nH+]o1 | N | 826 |
| [OH2+]Cc1cc(C(F)(F)F)no1 | O | 726 |